Calculated positions (Å), a relaxed molecule. Atoms in no particular order

atom x y z
H1 0.15 0.73 -0.80
H2 1.45 0.19 3.84
C3 0.74 -0.56 1.95
S4 1.18 -0.98 -3.25
S5 -0.64 -0.14 -2.90
H6 2.78 0.09 1.75
C7 1.97 -0.45 1.29
H8 0.51 1.83 -2.15
C9 -1.51 1.94 -1.40
C10 -1.66 2.53 -0.02
H11 3.11 -0.92 -0.46
C12 -2.49 1.34 -0.43
H13 0.13 1.12 3.14
H14 -0.89 -2.42 -0.38
C15 1.29 -2.28 -1.96
C16 -0.25 1.18 -1.71
H17 0.55 -3.04 -2.19
C18 -0.28 -1.29 1.33
H19 -1.23 -1.39 1.83
C20 2.16 -1.03 0.04
H21 -2.22 0.38 0.00
H22 -0.20 -0.45 3.88
C23 1.13 -1.74 -0.58
C24 -0.09 -1.87 0.09
H25 -2.16 3.48 0.07
H26 2.29 -2.70 -2.12
C27 0.52 0.11 3.28
H28 -0.85 2.36 0.68
H29 -3.54 1.49 -0.61
H30 -1.93 2.51 -2.21

Bonds of each atom but hydrogen, with their lengths:
C3: C7 1.40, C18 1.40, C27 1.51
S4: S5 2.03, C15 1.83
S5: S4 2.03, C16 1.82
C7: C3 1.40, H6 1.08, C20 1.39
C9: C10 1.51, C12 1.50, C16 1.50, H30 1.08
C10: C9 1.51, C12 1.51, H25 1.08, H28 1.08
C12: C9 1.50, C10 1.51, H21 1.09, H29 1.08
C15: S4 1.83, H17 1.09, C23 1.49, H26 1.10
C16: H1 1.09, S5 1.82, H8 1.09, C9 1.50
C18: C3 1.40, H19 1.08, C24 1.38
C20: C7 1.39, H11 1.08, C23 1.40
C23: C15 1.49, C20 1.40, C24 1.40
C24: H14 1.08, C18 1.38, C23 1.40
C27: H2 1.09, C3 1.51, H13 1.09, H22 1.09

Aromatic bonds: C3:C7, C3:C18, C7:C20, C18:C24, C20:C23, C23:C24

SMILES: Cc1ccc(CSSCC2CC2)cc1

Atoms in the order of the SMILES: C27, C3, C7, C20, C23, C15, S4, S5, C16, C9, C10, C12, C24, C18